## Calculated enthalpies of isomers (isolated molecules, 298.15 K, ±0.3 kcal/mol)

### C14H16O3

isomer: enthalpy above the lowest of these (kcal/mol)
- O[C@@H](CCc1ccccc1)[C@H](O)c1ccco1: 1.1
- O[C@H](CCc1ccccc1)[C@H](O)c1ccco1: 0.0

### C12H22N2O2

- C1C[C@H]2CC[C@H]3NCOC[C@@H]3O[C@H]2CCN1: 8.2
- C1C[C@H]2CC[C@H]3NCOC[C@H]3O[C@H]2CCN1: 1.0
- C1C[C@H]2CC[C@@H]3NCOC[C@H]3O[C@H]2CCN1: 0.4
- C1C[C@H]2CC[C@@H]3NCOC[C@H]3O[C@@H]2CCN1: 0.0